Computed enthalpies of homolysis of O=C(O)c1cccc(CC(F)F)c1 (gas phase, 298.15 K, ±2 kJ/mol):

| bond | radicals formed | enthalpy of homolysis (kJ/mol) |
| --- | --- | --- |
| C-F | O=C(O)c1cccc(C[CH]F)c1 + fluorine atom ([F]) | 508.6 |
| C-H | O=C(O)c1[c]ccc(CC(F)F)c1 + hydrogen atom ([H]) | 477.8 |
| C-H | O=C(O)c1[c]c(CC(F)F)ccc1 + hydrogen atom ([H]) | 476.5 |
| C-H | O=C(O)c1c[c]cc(CC(F)F)c1 + hydrogen atom ([H]) | 473.6 |
| C-H | O=C(O)c1cc[c]c(CC(F)F)c1 + hydrogen atom ([H]) | 473.0 |
| O-H | [O]C(=O)c1cccc(CC(F)F)c1 + hydrogen atom ([H]) | 459.5 |
| C-O | O=[C]c1cccc(CC(F)F)c1 + hydroxyl radical ([OH]) | 459.4 |
| C-C | O=[C]O + FC(F)Cc1c[c]ccc1 | 447.4 |
| C-C | O=C(O)c1c[c]ccc1 + [CH2]C(F)F | 440.6 |
| C-H | O=C(O)c1cccc(C[C](F)F)c1 + hydrogen atom ([H]) | 426.0 |
| C-H | O=C(O)c1cccc([CH]C(F)F)c1 + hydrogen atom ([H]) | 385.1 |
| C-C | [CH2]c1cccc(C(=O)O)c1 + F[CH]F | 350.4 |